Reaction enthalpies from bond strengths (calculated, isolated molecules, 298.15 K, bond dissociation enthalpies in kJ/mol, ±2 kJ/mol):

Cc1cccc(Cl)c1C(=O)O + bromine (BrBr) → O=C(O)Br + Cc1cccc(Cl)c1Br: ΔH -11.2 kJ/mol
  broken: C-C in Cc1cccc(Cl)c1C(=O)O 427.3, Br-Br in bromine (BrBr) 192.5
  formed: C-Br in O=C(O)Br 287.7, C-Br in Cc1cccc(Cl)c1Br 343.3